Computed geometry and vibrations (gas phase, Å, at the energy minimum)

C=CN(Nc1cncc(/C=C\COC)c1)C(C)(C)C, C15H23N3O

Frequencies (harmonic, cm-1): 20, 35, 40, 53, 56, 85, 111, 120, 138, 178, 200, 214, 228, 233, 254, 268, 273, 287, 304, 323, 352, 381, 402, 413, 433, 440, 478, 489, 500, 518, 565, 594, 622, 671, 712, 714, 727, 759, 776, 818, 835, 864, 901, 936, 945, 948, 954, 964, 976, 984, 993, 997, 1003, 1034, 1045, 1049, 1072, 1097, 1126, 1148, 1170, 1185, 1210, 1225, 1240, 1243, 1260, 1269, 1270, 1288, 1320, 1324, 1342, 1351, 1396, 1401, 1403, 1426, 1448, 1453, 1462, 1469, 1480, 1481, 1494, 1499, 1500, 1505, 1514, 1516, 1528, 1530, 1543, 1616, 1644, 1673, 1692, 2986, 2992, 3028, 3032, 3040, 3044, 3046, 3110, 3117, 3118, 3123, 3125, 3139, 3140, 3152, 3163, 3164, 3171, 3181, 3200, 3225, 3265, 3447
Zero-point energy: 227.4 kcal/mol
Entropy at 298.15 K (vibrations below 60 cm^-1 counted as 60): 608.7 J/(mol K)
Rotational constants (GHz): 0.553, 0.219, 0.185

42
C=CN(Nc1cncc(/C=C\COC)c1)C(C)(C)C
H -0.326 -0.536 4.568
C 0.365 1.366 -3.940
H -1.572 -1.770 4.296
C 0.989 0.137 0.155
C -1.408 -0.276 2.708
H -0.061 -2.529 3.119
H 0.977 -3.936 1.486
H -3.567 -0.397 2.665
C -1.325 1.245 2.655
H 1.822 0.605 2.080
H -2.216 -0.618 -4.023
C 1.214 0.193 -1.217
N -0.227 -0.384 0.626
H -0.603 -1.092 0.001
H -2.038 -0.139 4.746
C 2.698 0.894 -3.120
N 3.101 1.196 0.569
H 2.212 1.164 -5.126
C 1.829 1.124 -4.115
H -2.188 1.676 3.163
H -0.421 1.595 3.152
H 3.748 0.805 -3.375
H -2.112 1.041 -4.654
C 0.117 -2.147 2.126
H -2.754 -1.851 2.076
C -1.323 -0.719 4.165
H 0.949 -2.597 0.214
O -0.343 0.140 -4.054
C 0.697 -2.933 1.209
H 0.164 1.819 -2.963
C 3.301 1.251 -0.744
H 0.008 2.059 -4.710
C 2.385 0.778 -1.690
C -2.717 -0.761 2.089
C 1.963 0.654 1.010
H 4.233 1.696 -1.072
N -0.244 -0.813 1.956
H -1.961 0.747 -2.908
H 0.500 -0.235 -1.912
H -1.316 1.597 1.626
H -2.818 -0.394 1.068
C -1.730 0.346 -3.901

C=CN(O)[C@H]1[C@H](SC)[C@H]2CCCN[C@@]21/N=C\[C@]12CCNC[C@H]1C2, C17H28N4OS

Frequencies (harmonic, cm-1): 27, 56, 72, 82, 92, 108, 117, 134, 146, 163, 180, 191, 201, 210, 224, 232, 244, 267, 290, 299, 328, 345, 356, 376, 392, 402, 422, 456, 480, 489, 506, 517, 529, 585, 621, 653, 688, 696, 700, 716, 738, 773, 787, 799, 810, 835, 842, 844, 856, 869, 888, 902, 919, 926, 933, 946, 954, 975, 979, 985, 989, 992, 997, 1002, 1010, 1028, 1059, 1062, 1069, 1070, 1096, 1110, 1121, 1124, 1132, 1142, 1168, 1186, 1191, 1198, 1221, 1224, 1231, 1241, 1254, 1267, 1271, 1298, 1311, 1313, 1317, 1325, 1332, 1343, 1353, 1361, 1373, 1382, 1388, 1393, 1415, 1431, 1441, 1454, 1457, 1473, 1474, 1476, 1479, 1486, 1488, 1489, 1496, 1501, 1507, 1523, 1587, 1678, 1693, 2973, 2977, 2998, 3017, 3031, 3043, 3050, 3054, 3074, 3083, 3088, 3092, 3093, 3100, 3102, 3105, 3134, 3134, 3144, 3164, 3168, 3173, 3200, 3222, 3254, 3271, 3473, 3515
Zero-point energy: 279.3 kcal/mol
Entropy at 298.15 K (vibrations below 60 cm^-1 counted as 60): 631.7 J/(mol K)
Rotational constants (GHz): 0.348, 0.226, 0.162

51
C=CN(O)[C@H]1[C@H](SC)[C@H]2CCCN[C@@]21/N=C\[C@]12CCNC[C@H]1C2
H -1.371 -0.827 3.655
H -2.308 -0.391 1.276
H -3.022 -2.838 -1.347
C 1.278 2.117 0.871
H -3.739 -2.228 0.948
H 0.279 -3.030 1.028
H 0.873 3.133 -0.933
H 2.012 1.448 1.315
H -1.094 -3.869 -1.610
H 0.362 -1.310 4.130
H -1.525 -1.158 -2.401
H 1.241 -0.304 2.116
C 0.554 2.961 3.386
H 1.279 2.266 3.804
N 1.505 -0.152 -0.695
C 0.180 -0.279 2.324
C 0.685 1.030 -0.890
H 0.796 1.291 -4.176
C 1.020 -1.330 -0.680
H 1.752 3.258 -3.128
C -1.560 -1.219 -1.314
C -0.029 1.350 0.479
H -3.692 -1.222 -1.123
H -1.785 -3.074 2.061
H 3.364 3.234 -1.305
H 3.383 1.464 -1.260
C -0.272 -3.439 -1.056
C 1.229 1.163 -3.184
O -1.914 0.459 1.594
C -0.316 -0.845 3.433
H 1.760 0.212 -3.184
C 1.515 2.297 -0.632
H -1.563 -0.200 -0.944
C 2.765 2.337 -1.469
H -0.404 2.459 3.265
H -0.833 2.071 0.331
C -0.336 -1.947 -0.799
N 0.105 1.024 -2.226
S 1.138 3.632 1.817
H 0.694 -3.876 -1.266
N -0.550 0.292 1.303
H 1.769 -2.103 -0.481
C -0.545 -2.954 0.331
C -2.857 -1.869 -0.857
H -0.490 1.844 -2.310
C -1.908 -3.099 0.979
N -2.814 -2.008 0.600
H -2.337 -4.071 0.705
C 2.236 2.299 -2.916
H 3.058 2.197 -3.626
H 0.436 3.804 4.062